Reaction energies, calculated (isolated molecules, 298.15 K, ±0.7 kcal/mol)

reaction	type	reaction enthalpy (kcal/mol)
CSC1CC(S)OC1=O + ClCl -> CSC1(Cl)CC(S)OC1=O + Cl	chlorination of a saturated carbon	-27.1
CSC1CC(S)OC1=O + OO -> CS(=O)C1CC(S)OC1=O + O	oxidation of the sulfur atom with hydrogen peroxide	-52.1
CC1C(=O)NC1c1ccncc1 + ClCl -> CC1(Cl)C(=O)NC1c1ccncc1 + Cl	chlorination of a saturated carbon	-29.0
CC1C(=O)NC1c1ccncc1 + ClCl -> O=C1NC(c2ccncc2)C1CCl + Cl	chlorination of a saturated carbon	-27.8
C#CCNC(=O)C(N)N(C)C + O -> C#CCN + CN(C)C(N)C(=O)O	hydrolysis of the C(=O)-N bond	9.2
C#CCNC(=O)C(N)N(C)C + ClCl -> C#CC(Cl)NC(=O)C(N)N(C)C + Cl	chlorination of a saturated carbon	-28.2
C[Si](C)(C)c1ccccn1 + ClCl -> C[Si](C)(C)c1ccc(Cl)cn1 + Cl	chlorination of the aromatic ring	-29.9
C[Si](C)(C)c1ccccn1 + O[N+](=O)[O-] -> C[Si](C)(C)c1cccc([N+](=O)[O-])n1 + O	nitration of the aromatic ring with nitric acid	-30.6
C#CC(CCC=C)C[N+](=O)[O-] + BrBr -> C#CC(CCC(Br)CBr)C[N+](=O)[O-]	addition of bromine to the C=C bond	-28.5
C#CC(CCC=C)C[N+](=O)[O-] + Cl -> C#CC(CCC(C)Cl)C[N+](=O)[O-]	addition of hydrogen chloride to the C=C bond	-17.5
[N-]=[N+]=NC=CCCO + O -> [N-]=[N+]=NC(O)CCCO	addition of water to the C=C bond	-13.6
[N-]=[N+]=NC=CCCO + [H][H] -> NC=CCCO + N#N	reduction of the azide with hydrogen	-79.6
NCc1ccc2c(N)c[nH]c2c1 + ClCl -> Nc1c[nH]c2cc(C(N)Cl)ccc12 + Cl	chlorination of a saturated carbon	-34.5
NCc1ccc2c(N)c[nH]c2c1 + ClCl -> NCc1cc2[nH]cc(N)c2cc1Cl + Cl	chlorination of the aromatic ring	-30.2
COC(=O)c1ncccc1O + C -> COC=O + Cc1ncccc1O	exchange of groups with methane	11.6
COC(=O)c1ncccc1O + O[N+](=O)[O-] -> COC(=O)c1ncc([N+](=O)[O-])cc1O + O	nitration of the aromatic ring with nitric acid	-26.9
C(=Cc1ccco1)C=NOc1ccccc1 + O[N+](=O)[O-] -> O=[N+]([O-])c1ccc(ON=CC=Cc2ccco2)cc1 + O	nitration of the aromatic ring with nitric acid	-31.8
C(=Cc1ccco1)C=NOc1ccccc1 + C=CC=C -> C1=CCC(c2ccco2)C(C=NOc2ccccc2)C1	Diels-Alder reaction with 1,3-butadiene	-31.7
CC1C(CO)C1([N+](=O)[O-])C(F)(F)F + ClCl -> O=[N+]([O-])C1(C(F)(F)F)C(CO)C1CCl + Cl	chlorination of a saturated carbon	-25.4
CC1C(CO)C1([N+](=O)[O-])C(F)(F)F -> C=C1C(C)C1([N+](=O)[O-])C(F)(F)F + O	loss of water	19.6
COCC=CC(=O)CN(C)C + ClCl -> CN(C)CC(=O)C=CCOCCl + Cl	chlorination of a saturated carbon	-32.3
COCC=CC(=O)CN(C)C + Cl -> COCCC(Cl)C(=O)CN(C)C	addition of hydrogen chloride to the C=C bond	-12.6
CCC12CCCCCNC1C(S(C)(=O)=O)CS2 + C -> CC + CC12CCCCCNC1C(S(C)(=O)=O)CS2	exchange of groups with methane	3.0
CCC12CCCCCNC1C(S(C)(=O)=O)CS2 + OO -> CCC12CCCCCNC1C(S(C)(=O)=O)CS2=O + O	oxidation of the sulfur atom with hydrogen peroxide	-51.8